Conformers (calculated, isolated molecules, atoms numbered as in the SMILES, hydrogens last, machine-learned potential, ±0.1 kcal/mol):

**CC(=O)NNC(=O)NC#N**

conformer: shape | ΔE (kcal/mol)
1: C1-C2-N4-N5 174°; C2-N4-N5-C6 -55°; N4-N5-C6-O7 150°; N5-C6-N8-C9 -19° | 0.00
2: C1-C2-N4-N5 -19°; C2-N4-N5-C6 -74°; N4-N5-C6-O7 5°; N5-C6-N8-C9 0° | 0.82
3: C1-C2-N4-N5 171°; C2-N4-N5-C6 -117°; N4-N5-C6-O7 -15°; N5-C6-N8-C9 -4° | 0.89
4: C1-C2-N4-N5 166°; C2-N4-N5-C6 93°; N4-N5-C6-O7 -163°; N5-C6-N8-C9 177° | 1.40
5: C1-C2-N4-N5 -18°; C2-N4-N5-C6 116°; N4-N5-C6-O7 172°; N5-C6-N8-C9 -178° | 2.27

**NCS(=O)(=O)c1n[nH]c(C(=O)NC2CCCCC2)n1**

1: H20-N1-C2-S3 -52°; N1-C2-S3-O4 44°; C2-S3-C6-N7 -4°; N8-C9-C10-O11 2°; C9-C10-N12-C13 -179°; N12 on C13 equatorial | 0.00
2: H20-N1-C2-S3 68°; N1-C2-S3-O4 -178°; C2-S3-C6-N7 120°; N8-C9-C10-O11 -3°; C9-C10-N12-C13 180°; N12 on C13 equatorial | 0.65
3: H20-N1-C2-S3 -65°; N1-C2-S3-O4 -46°; C2-S3-C6-N7 90°; N8-C9-C10-O11 -1°; C9-C10-N12-C13 -177°; N12 on C13 equatorial | 1.05
4: H20-N1-C2-S3 -59°; N1-C2-S3-O4 68°; C2-S3-C6-N7 35°; N8-C9-C10-O11 0°; C9-C10-N12-C13 179°; N12 on C13 axial | 1.81
5: H20-N1-C2-S3 58°; N1-C2-S3-O4 -40°; C2-S3-C6-N7 139°; N8-C9-C10-O11 2°; C9-C10-N12-C13 -2°; N12 on C13 equatorial | 4.59

**CN[C@@]1(C(C)(C)C)Cc2ccccc2N1C(=O)OC1CCCCC1**

1: C1-N2-C3-C4 176°; N2-C3-C4-C5 -66°; C14-N15-C16-O17 -5°; N15-C16-O18-C19 -173°; C16-O18-C19-C20 -86°; O18 on C19 axial | 0.00
2: C1-N2-C3-C4 178°; N2-C3-C4-C5 -64°; C14-N15-C16-O17 175°; N15-C16-O18-C19 175°; C16-O18-C19-C20 160°; hydrogen bond N2-H···O17 2.16 Å | 4.56
3: C1-N2-C3-C4 179°; N2-C3-C4-C5 177°; C14-N15-C16-O17 176°; N15-C16-O18-C19 175°; C16-O18-C19-C20 -80°; hydrogen bond N2-H···O17 2.17 Å | 5.09
4: C1-N2-C3-C4 -75°; N2-C3-C4-C5 59°; C14-N15-C16-O17 179°; N15-C16-O18-C19 178°; C16-O18-C19-C20 -81°; O18 on C19 equatorial; hydrogen bond N2-H···O17 2.03 Å | 5.18
5: C1-N2-C3-C4 175°; N2-C3-C4-C5 -66°; C14-N15-C16-O17 -9°; N15-C16-O18-C19 175°; C16-O18-C19-C20 -155° | 5.27